Computed conformers (gas phase, atoms numbered as in the SMILES, hydrogens last, from a machine-learned potential, ±0.4 kJ/mol):

C[Si](C)(C)[C@@H]1C[C@@H](C=O)C[C@@H]1NN

conformer,shape,relative energy (kJ/mol)
1,C1-Si2-C5-C6 45°; C6-C7-C8-O9 -126°; C10-C11-N12-N13 64°; C11-N12-N13-H32 85°,0.00
2,C1-Si2-C5-C6 45°; C6-C7-C8-O9 -1°; C10-C11-N12-N13 71°; C11-N12-N13-H32 -158°,0.20
3,C1-Si2-C5-C6 -173°; C6-C7-C8-O9 123°; C10-C11-N12-N13 68°; C11-N12-N13-H32 -86°,0.41
4,C1-Si2-C5-C6 174°; C6-C7-C8-O9 109°; C10-C11-N12-N13 156°; C11-N12-N13-H32 -30°,1.33
5,C1-Si2-C5-C6 -54°; C6-C7-C8-O9 1°; C10-C11-N12-N13 69°; C11-N12-N13-H32 84°,5.64

C[Si](C)(C)[C@@H]1C[C@@H](C=O)C[C@H]1NN

conformer,shape,relative energy (kJ/mol)
1,C1-Si2-C5-C6 -55°; C6-C7-C8-O9 -24°; C10-C11-N12-N13 -178°; C11-N12-N13-H32 -90°,0.00
2,C1-Si2-C5-C6 -162°; C6-C7-C8-O9 109°; C10-C11-N12-N13 -57°; C11-N12-N13-H32 -84°,1.66
3,C1-Si2-C5-C6 179°; C6-C7-C8-O9 162°; C10-C11-N12-N13 -176°; C11-N12-N13-H32 -157°,1.86
4,C1-Si2-C5-C6 78°; C6-C7-C8-O9 -3°; C10-C11-N12-N13 -57°; C11-N12-N13-H32 -85°,4.58
5,C1-Si2-C5-C6 -160°; C6-C7-C8-O9 -3°; C10-C11-N12-N13 -59°; C11-N12-N13-H32 86°,4.64

C[Si](C)(C)[C@@H]1C[C@H](C=O)C[C@@H]1NN

conformer,shape,relative energy (kJ/mol)
1,C1-Si2-C5-C6 46°; C6-C7-C8-O9 -108°; C10-C11-N12-N13 58°; C11-N12-N13-H32 152°,0.00
2,C1-Si2-C5-C6 174°; C6-C7-C8-O9 -164°; C10-C11-N12-N13 68°; C11-N12-N13-H32 -117°; hydrogen bond N13-H···O9 2.26 Å,7.35
3,C1-Si2-C5-C6 -75°; C6-C7-C8-O9 124°; C10-C11-N12-N13 74°; C11-N12-N13-H32 -90°,7.82
4,C1-Si2-C5-C6 -77°; C6-C7-C8-O9 116°; C10-C11-N12-N13 65°; C11-N12-N13-H32 -31°,10.54
5,C1-Si2-C5-C6 -162°; C6-C7-C8-O9 -123°; C10-C11-N12-N13 163°; C11-N12-N13-H32 -33°,11.21

C[Si](C)(C)[C@@H]1C[C@H](C=O)C[C@H]1NN

conformer,shape,relative energy (kJ/mol)
1,C1-Si2-C5-C6 -67°; C6-C7-C8-O9 -121°; C10-C11-N12-N13 -73°; C11-N12-N13-H32 86°,0.00
2,C1-Si2-C5-C6 179°; C6-C7-C8-O9 -8°; C10-C11-N12-N13 -72°; C11-N12-N13-H32 -85°,1.78
3,C1-Si2-C5-C6 -44°; C6-C7-C8-O9 -117°; C10-C11-N12-N13 55°; C11-N12-N13-H32 -92°,3.18
4,C1-Si2-C5-C6 65°; C6-C7-C8-O9 127°; C10-C11-N12-N13 -63°; C11-N12-N13-H32 90°,3.27
5,C1-Si2-C5-C6 -175°; C6-C7-C8-O9 3°; C10-C11-N12-N13 67°; C11-N12-N13-H32 -87°,7.49

COCOC(=O)Cc1ccc(N)cc1

conformer,shape,relative energy (kJ/mol)
1,C1-O2-C3-O4 63°; O2-C3-O4-C5 77°; C3-O4-C5-O6 14°; O4-C5-C7-C8 67°; C5-C7-C8-C9 70°,0.00
2,C1-O2-C3-O4 -70°; O2-C3-O4-C5 168°; C3-O4-C5-O6 6°; O4-C5-C7-C8 74°; C5-C7-C8-C9 -95°,3.12
3,C1-O2-C3-O4 -71°; O2-C3-O4-C5 -179°; C3-O4-C5-O6 -3°; O4-C5-C7-C8 -87°; C5-C7-C8-C9 -83°,5.79
4,C1-O2-C3-O4 -71°; O2-C3-O4-C5 -179°; C3-O4-C5-O6 0°; O4-C5-C7-C8 -132°; C5-C7-C8-C9 106°,7.85

Nc1ccc(C[C@@H](CO)c2ccco2)cc1

conformer,shape,relative energy (kJ/mol)
1,H17-N1-C2-C3 27°; C4-C5-C6-C7 89°; C5-C6-C7-C8 175°; C6-C7-C8-O9 -174°; C7-C8-O9-H26 -53°,0.00
2,H17-N1-C2-C3 27°; C4-C5-C6-C7 85°; C5-C6-C7-C8 61°; C6-C7-C8-O9 54°; C7-C8-O9-H26 55°,0.91
3,H17-N1-C2-C3 156°; C4-C5-C6-C7 -84°; C5-C6-C7-C8 176°; C6-C7-C8-O9 57°; C7-C8-O9-H26 54°,1.92
4,H17-N1-C2-C3 -156°; C4-C5-C6-C7 -109°; C5-C6-C7-C8 62°; C6-C7-C8-O9 -175°; C7-C8-O9-H26 -54°,3.31
5,H17-N1-C2-C3 156°; C4-C5-C6-C7 -85°; C5-C6-C7-C8 -62°; C6-C7-C8-O9 -56°; C7-C8-O9-H26 -68°,4.34